Geometry and vibrations, calculated (gas phase, Å, at the energy minimum):

**C=C(CO/C=C/C1CC1)S(C)(=O)=O, C9H14O3S**

27
C9H14O3S
C -0.2232 -2.6316 2.4572
C 0.1754 -1.4196 2.0796
C 0.1609 -0.9223 0.6703
O -0.7701 0.1449 0.5810
C -0.8721 0.7316 -0.6461
C -0.1960 0.4228 -1.7546
C -0.4083 1.1385 -3.0266
C -0.2812 0.3813 -4.3237
C 0.7667 1.3841 -3.9379
S 0.9048 -0.3617 3.3041
C -0.3193 0.8701 3.6101
O 2.0329 0.2705 2.6829
O 1.0701 -1.1205 4.5093
H -0.6257 -3.3257 1.7318
H -0.1331 -2.9452 3.4870
H -0.1350 -1.7330 -0.0011
H 1.1564 -0.5679 0.3918
H -1.6097 1.5217 -0.6262
H 0.5425 -0.3691 -1.7588
H -1.1605 1.9154 -2.9990
H -0.9578 0.6340 -5.1254
H -0.0253 -0.6657 -4.2561
H 1.7269 1.0118 -3.6128
H 0.7989 2.3179 -4.4773
H 0.1272 1.5467 4.3357
H -1.2007 0.3899 4.0248
H -0.5449 1.3810 2.6799

Harmonic vibrations (cm^-1): 29, 37, 58, 88, 102, 121, 155, 195, 218, 247, 258, 285, 331, 345, 388, 442, 453, 475, 496, 575, 619, 686, 730, 782, 804, 810, 830, 894, 924, 947, 973, 980, 983, 986, 996, 1015, 1039, 1053, 1075, 1129, 1164, 1179, 1203, 1224, 1230, 1242, 1292, 1301, 1351, 1352, 1369, 1401, 1421, 1447, 1454, 1467, 1474, 1509, 1514, 1691, 1712, 3021, 3064, 3075, 3143, 3148, 3151, 3164, 3169, 3178, 3190, 3200, 3230, 3244, 3253
Zero-point energy: 579 kJ/mol
Entropy at 298.15 K (vibrations below 60 cm^-1 counted as 60): 501.3 J/(mol K)
Rotational constants (GHz): 1.785, 0.271, 0.262

**C=C(CO/C=C/C1CC1)[Si](C)(C)C, C11H20OSi**

33
C11H20OSi
C 0.8859 2.9811 -0.6473
C 0.2315 1.9407 -0.1176
C 0.6716 0.5484 -0.4635
O -0.4869 -0.2226 -0.7562
C -0.2764 -1.5393 -1.0139
C 0.8881 -2.1937 -1.0422
C 0.9617 -3.6376 -1.3359
C 1.9877 -4.4863 -0.6299
C 2.1463 -4.1819 -2.0917
Si -1.1890 2.1573 1.0956
C -1.1473 3.9040 1.7581
C -2.8243 1.8574 0.2494
C -0.9495 0.9318 2.4854
H 1.6958 2.8455 -1.3571
H 0.6394 4.0021 -0.3871
H 1.1911 0.0915 0.3873
H 1.3495 0.5411 -1.3232
H -1.2138 -2.0421 -1.2106
H 1.8232 -1.6828 -0.8501
H 0.0115 -4.1134 -1.5383
H 1.7066 -5.4885 -0.3456
H 2.6469 -3.9839 0.0624
H 2.9122 -3.4766 -2.3781
H 1.9722 -4.9774 -2.7997
H -0.1945 4.1289 2.2384
H -1.9378 4.0449 2.4971
H -1.3078 4.6361 0.9655
H -2.9665 2.5537 -0.5780
H -3.6509 1.9927 0.9494
H -2.8690 0.8454 -0.1500
H -0.0186 1.1181 3.0232
H -0.9208 -0.0885 2.1002
H -1.7680 0.9941 3.2041

Harmonic vibrations (cm^-1): 25, 39, 49, 81, 98, 114, 132, 149, 163, 171, 172, 179, 206, 217, 223, 250, 286, 361, 364, 406, 444, 511, 568, 629, 671, 680, 701, 706, 720, 771, 781, 782, 809, 828, 864, 867, 876, 893, 922, 950, 958, 975, 992, 1018, 1042, 1051, 1073, 1130, 1180, 1203, 1224, 1232, 1241, 1274, 1283, 1285, 1292, 1298, 1352, 1390, 1422, 1454, 1457, 1462, 1465, 1468, 1472, 1473, 1480, 1511, 1514, 1657, 1710, 2986, 3026, 3028, 3030, 3034, 3108, 3108, 3110, 3112, 3114, 3115, 3130, 3142, 3147, 3162, 3178, 3191, 3206, 3229, 3243
Zero-point energy: 742 kJ/mol
Entropy at 298.15 K (vibrations below 60 cm^-1 counted as 60): 555.8 J/(mol K)
Rotational constants (GHz): 1.543, 0.264, 0.253

**C=C(CO/C=C\C1CCC1)Cc1ccccc1, C16H20O**

37
C16H20O
C -1.2937 -0.0065 -3.5254
C -0.6032 0.1263 -2.3919
C 0.7548 -0.4985 -2.2327
O 0.8814 -1.1820 -0.9897
C 0.0493 -2.2559 -0.8662
C -0.3409 -2.7086 0.3260
C 0.0196 -2.0917 1.6283
C -1.1179 -1.6025 2.5643
C -0.2761 -2.0835 3.7649
C 0.4854 -3.0058 2.7896
C -1.1158 0.9041 -1.2094
C -0.1769 2.0127 -0.7974
C 0.4363 2.0072 0.4527
C 1.3097 3.0270 0.8202
C 1.5828 4.0633 -0.0643
C 0.9779 4.0753 -1.3180
C 0.1059 3.0562 -1.6799
H -0.9105 -0.5927 -4.3501
H -2.2557 0.4697 -3.6564
H 0.9602 -1.1802 -3.0629
H 1.5271 0.2691 -2.2074
H -0.2541 -2.7246 -1.7961
H -0.9680 -3.5918 0.3357
H 0.7428 -1.2904 1.4768
H -1.4032 -0.5528 2.5123
H -2.0071 -2.2203 2.4347
H -0.7961 -2.5416 4.6025
H 0.3683 -1.2884 4.1372
H 1.5552 -3.1438 2.9285
H 0.0040 -3.9817 2.7183
H -2.0965 1.3142 -1.4558
H -1.2476 0.2205 -0.3680
H 0.2326 1.1942 1.1381
H 1.7782 3.0088 1.7942
H 2.2628 4.8544 0.2178
H 1.1866 4.8771 -2.0123
H -0.3578 3.0630 -2.6586

Harmonic vibrations (cm^-1): 16, 17, 24, 42, 53, 88, 94, 107, 176, 203, 236, 272, 318, 345, 380, 391, 410, 439, 493, 522, 556, 600, 623, 628, 691, 711, 723, 755, 767, 794, 795, 841, 857, 859, 912, 922, 928, 934, 938, 950, 952, 962, 988, 989, 999, 1005, 1019, 1040, 1050, 1060, 1100, 1112, 1129, 1171, 1185, 1196, 1199, 1202, 1227, 1233, 1255, 1262, 1264, 1277, 1290, 1304, 1316, 1323, 1343, 1344, 1367, 1388, 1445, 1458, 1479, 1482, 1490, 1491, 1497, 1516, 1532, 1633, 1653, 1702, 1714, 3026, 3039, 3051, 3055, 3066, 3078, 3087, 3103, 3108, 3117, 3132, 3140, 3148, 3168, 3172, 3175, 3185, 3195, 3206, 3229
Zero-point energy: 841 kJ/mol
Entropy at 298.15 K (vibrations below 60 cm^-1 counted as 60): 546.1 J/(mol K)
Rotational constants (GHz): 0.632, 0.301, 0.228

**C=C(CO/C=C\C1CCC1)c1ccc(N)cc1, C15H19NO**

36
C15H19NO
C -2.6346 1.3650 -2.3437
C -1.7906 1.4988 -1.3126
C -2.3055 2.0593 -0.0117
O -1.9166 1.2844 1.1145
C -2.4375 0.0190 1.0992
C -1.7252 -1.0447 1.4684
C -0.2863 -1.0269 1.8329
C 0.6885 -1.9157 1.0175
C 1.4652 -2.1809 2.3245
C 0.1892 -1.7849 3.0981
C -0.3597 1.1439 -1.3901
C 0.1026 0.1900 -2.3028
C 1.4469 -0.1295 -2.3998
C 2.3853 0.4909 -1.5715
N 3.7298 0.1197 -1.6164
C 1.9338 1.4265 -0.6402
C 0.5854 1.7403 -0.5507
H -3.6840 1.6004 -2.2320
H -2.3012 1.0395 -3.3186
H -1.8993 3.0533 0.1728
H -3.3957 2.1406 -0.0581
H -3.4766 -0.0507 0.7911
H -2.2397 -1.9987 1.4800
H 0.0855 -0.0030 1.8499
H 0.1806 -2.8181 0.6731
H 1.2078 -1.4518 0.1815
H 1.8740 -3.1757 2.4859
H 2.2549 -1.4439 2.4654
H -0.4428 -2.6554 3.2796
H 0.2910 -1.2186 4.0217
H -0.6050 -0.3297 -2.9341
H 1.7733 -0.8826 -3.1058
H 4.0282 -0.2488 -2.5038
H 4.3649 0.8240 -1.2800
H 2.6426 1.9031 0.0250
H 0.2708 2.4607 0.1908

Harmonic vibrations (cm^-1): 28, 39, 51, 60, 77, 91, 113, 162, 204, 210, 249, 287, 294, 350, 366, 383, 385, 415, 482, 490, 498, 544, 584, 619, 636, 651, 686, 701, 721, 762, 780, 795, 800, 825, 844, 847, 912, 913, 935, 941, 946, 951, 955, 966, 971, 997, 1031, 1040, 1045, 1095, 1111, 1120, 1140, 1150, 1185, 1202, 1206, 1232, 1254, 1260, 1263, 1276, 1285, 1306, 1311, 1314, 1343, 1350, 1361, 1385, 1441, 1454, 1470, 1481, 1490, 1502, 1515, 1560, 1623, 1655, 1673, 1678, 1714, 3022, 3048, 3051, 3063, 3086, 3093, 3111, 3119, 3130, 3133, 3149, 3166, 3170, 3171, 3194, 3202, 3237, 3567, 3670
Zero-point energy: 810 kJ/mol
Entropy at 298.15 K (vibrations below 60 cm^-1 counted as 60): 540.6 J/(mol K)
Rotational constants (GHz): 0.487, 0.471, 0.281